## Reaction energies, calculated (gas phase, 298.15 K, machine-learned potential, ±0.03 eV)

reaction	heat of reaction (eV)	Gibbs energy of reaction (eV)	log10 K
CC(C)(C)c1ccc([N+](=O)[O-])cc1CN + O (water) -> CC(C)(C)c1ccccc1CN + O[N+](=O)[O-] (nitric acid)	1.358	1.301	-22.0
CC(C)(CCl)c1ccccc1CN + Cl (hydrogen chloride) -> CC(C)(C)c1ccccc1CN + ClCl (chlorine)	1.239	1.215	-20.5
CC (ethane) + CC(C)c1ccccc1CN -> CC(C)(C)c1ccccc1CN + C (methane)	0.041	0.126	-2.1
CC(C)(C)c1c(Cl)cccc1CN + Cl (hydrogen chloride) -> CC(C)(C)c1ccccc1CN + ClCl (chlorine)	0.889	0.851	-14.4
Nc1ccc(C(O)C(O)CC2CO2)c([N+](=O)[O-])c1 + O (water) -> Nc1ccc(C(O)C(O)CC2CO2)cc1 + O[N+](=O)[O-] (nitric acid)	1.211	1.099	-18.6
Nc1ccc(C(O)C(O)CC2CO2)cc1[N+](=O)[O-] + O (water) -> Nc1ccc(C(O)C(O)CC2CO2)cc1 + O[N+](=O)[O-] (nitric acid)	1.334	1.228	-20.8
Nc1ccc(C(O)C(O)CC2OC2Cl)cc1 + Cl (hydrogen chloride) -> Nc1ccc(C(O)C(O)CC2CO2)cc1 + ClCl (chlorine)	1.306	1.295	-21.9
Nc1ccc(C(O)C(O)CC2CO2)cc1Cl + Cl (hydrogen chloride) -> Nc1ccc(C(O)C(O)CC2CO2)cc1 + ClCl (chlorine)	1.310	1.257	-21.2
CC(=O)OC1CCCCC1C=NO + O (water) -> CC(=O)OC1CCCCC1C=O + NO (hydroxylamine)	0.592	0.527	-8.9
CN=CC1CCCCC1OC(C)=O + O (water) -> CC(=O)OC1CCCCC1C=O + CN (methylamine)	0.262	0.194	-3.3
COC(O)C1CCCCC1OC(C)=O -> CC(=O)OC1CCCCC1C=O + CO (methanol)	0.538	-0.019	0.3
CC(=O)OC1(Cl)CCCCC1C=O + Cl (hydrogen chloride) -> CC(=O)OC1CCCCC1C=O + ClCl (chlorine)	1.225	1.179	-19.9